**Isomers, calculated (gas phase, 298.15 K)**

C5H7N5O3 (±0.2 kcal/mol)

isomer: relative enthalpy (kcal/mol)
- NN(/C=N/O)c1cc(C(=O)O)[nH]n1: 0.0
- NN(/C=N\O)c1cc(C(=O)O)[nH]n1: 2.2

C12H22O2 (±0.2 kcal/mol)

- C=C[C@H](OC/C=C/COC)C(C)(C)C: 0.0
- C=C[C@H](OC/C=C\COC)C(C)(C)C: 1.8

C10H11NO (±0.2 kcal/mol)

- C#CC[C@H]1CC[C@H](CC#N)C1=O: 0.0
- C#CC[C@H]1CC[C@@H](CC#N)C1=O: 0.7

C9H16O (±0.2 kcal/mol)

- C=C[C@H]1CCC[C@@H](OC)C1: 0.0
- C=C[C@H]1CCC[C@H](OC)C1: 0.0

C12H15NO3 (±0.7 kcal/mol)

- CCc1cccc(C(=O)NCOC(C)=O)c1: 0.0
- CCc1cccc(C(=O)NCC(=O)OC)c1: 6.0
- CC(=O)OCC(=O)c1cccc(N(C)C)c1: 27.4
- COC(=O)CC(=O)c1cccc(N(C)C)c1: 29.7
- CC(=O)Oc1cccc(C(=O)CN(C)C)c1: 31.6
- CC(C)(C)CC(=O)c1cccc([N+](=O)[O-])c1: 79.0

C13H18N2O2 (±0.3 kcal/mol)

- O=C(c1cnno1)[C@H]1CCC[C@H]2CCCC[C@@H]21: 0.0
- O=C(c1cnno1)[C@H]1CCC[C@@H]2CCCC[C@H]21: 1.9
- O=C(c1cnno1)[C@H]1CCC[C@@H]2CCCC[C@@H]21: 3.3
- O=C(c1cnno1)[C@H]1CCC[C@H]2CCCC[C@H]21: 8.3

C12H14O3S2 (±0.3 kcal/mol)

- C=C[C@H](Oc1ccccc1)S/C=C\S(C)(=O)=O: 0.0
- C=C[C@H](Oc1ccccc1)S/C=C/S(C)(=O)=O: 0.2

C4H8O4S (±0.19 kcal/mol)

- CS(=O)(=O)O/C=C\CO: 0.0
- CS(=O)(=O)O/C=C/CO: 1.4